## Electron affinities of radicals, computed (isolated molecules, 298.15 K, machine-learned potential, ±0.03 eV)

{"radical": "CC(C)N1CC[C](C=O)CC1", "anion": "CC(C)N1CC[C-](C=O)CC1", "electron_affinity_ev": 1.653}
{"radical": "[NH]C(CO)C(=O)NCC1CC1", "anion": "[NH-]C(CO)C(=O)NCC1CC1", "electron_affinity_ev": 2.050}
{"radical": "N[C](CO)C(=O)NCC1CC1", "anion": "N[C-](CO)C(=O)NCC1CC1", "electron_affinity_ev": 1.326}
{"radical": "NC(CO)C(=O)[N]CC1CC1", "anion": "NC(CO)C(=O)[N-]CC1CC1", "electron_affinity_ev": 3.174}
{"radical": "[C]#Cc1cccc(CCC(=O)OC)c1", "anion": "[C-]#Cc1cccc(CCC(=O)OC)c1", "electron_affinity_ev": 3.210}
{"radical": "C#Cc1cccc(C[CH]C(=O)OC)c1", "anion": "C#Cc1cccc(C[CH-]C(=O)OC)c1", "electron_affinity_ev": 1.907}
{"radical": "CC(C)(C)N1CCC(C2CC2)[CH]C1=O", "anion": "CC(C)(C)N1CCC(C2CC2)[CH-]C1=O", "electron_affinity_ev": 1.486}
{"radical": "[CH2]C(=O)Nc1ccc2ccc(C3CC3)nc2c1", "anion": "[CH2-]C(=O)Nc1ccc2ccc(C3CC3)nc2c1", "electron_affinity_ev": 2.135}
{"radical": "CC(=O)[N]c1ccc2ccc(C3CC3)nc2c1", "anion": "CC(=O)[N-]c1ccc2ccc(C3CC3)nc2c1", "electron_affinity_ev": 2.824}